Enthalpies of isomers of C6H11OPS, calculated (isolated molecules, 298.15 K, from a machine-learned potential, ±0.4 kcal/mol)

isomer: enthalpy above the lowest of these (kcal/mol)
CP(C)CC#C[S@](C)=O: 40.9
CP(C)[C@H]1C[C@@H](C=O)S1: 0.0
CP(C)[C@H]1C=C1[S@](C)=O: 59.4